Distorted molecules: calculated positions (Å), displacements from the relaxed shape (Å), forces (eV/Å, ±0.009) and work on the way back, half of force times distance (eV); atoms in the order of the SMILES, hydrogens last

CC(=O)N/C=C\C=C\CF

atom x y z dx dy dz Fx Fy Fz work
C1 2.746 -2.125 -1.315 0.000 0.000 0.000 -0.261 -0.353 -0.059 0.000
C2 2.682 -0.699 -0.829 0.000 0.000 0.000 -7.273 -5.724 -0.550 0.000
O3 3.579 -0.039 -0.775 -0.079 -0.057 -0.004 8.500 6.166 0.467 0.512
N4 1.435 -0.279 -0.429 0.000 0.000 0.000 -0.883 0.012 0.177 0.000
C5 1.213 0.996 0.079 0.000 0.000 0.000 0.026 -0.164 -0.062 0.000
C6 0.027 1.462 0.501 0.000 0.000 0.000 -0.005 0.052 0.022 0.000
C7 -1.217 0.719 0.504 0.000 0.000 0.000 -0.025 -0.013 -0.007 0.000
C8 -2.379 1.225 0.934 0.000 0.000 0.000 0.014 -0.028 -0.013 0.000
C9 -3.666 0.475 0.946 0.000 0.000 0.000 -0.007 -0.002 -0.007 0.000
F10 -3.502 -0.809 0.455 0.000 0.000 0.000 -0.002 0.005 0.002 0.000
H11 3.137 -2.747 -0.511 0.000 0.000 0.000 -0.012 0.007 -0.010 0.000
H12 1.776 -2.513 -1.618 0.000 0.000 0.000 0.013 -0.068 -0.018 0.000
H13 3.439 -2.175 -2.148 0.000 0.000 0.000 -0.001 0.009 -0.008 0.000
H14 0.669 -0.921 -0.508 0.000 0.000 0.000 -0.065 0.024 0.023 0.000
H15 2.109 1.597 0.106 0.000 0.000 0.000 -0.023 0.023 0.013 0.000
H16 0.003 2.477 0.871 0.000 0.000 0.000 -0.007 0.019 0.010 0.000
H17 -1.225 -0.303 0.143 0.000 0.000 0.000 0.011 0.019 0.008 0.000
H18 -2.429 2.242 1.305 0.000 0.000 0.000 -0.001 0.022 0.011 0.000
H19 -4.061 0.390 1.960 0.000 0.000 0.000 0.001 -0.001 0.000 0.000
H20 -4.415 0.970 0.325 0.000 0.000 0.000 0.002 -0.004 0.003 0.000

Sum of the work: 0.512 eV. Energy above the relaxed shape: 0.459 eV

O=c1cc(CF)cc[nH]1

atom x y z dx dy dz Fx Fy Fz work
O1 -2.095 -0.949 -2.038 0.000 0.000 0.000 -0.046 0.188 -0.149 0.000
C2 -1.270 -0.406 -1.321 0.000 0.000 0.000 -0.015 -1.226 0.647 0.000
C3 -0.626 -1.083 -0.159 -0.020 -0.081 0.020 2.083 6.685 -1.136 0.303
C4 0.308 -0.312 0.551 0.000 0.000 0.000 -1.094 -1.640 -0.430 0.000
C5 1.006 -0.923 1.726 0.000 0.000 0.000 0.126 0.107 0.049 0.000
F6 0.603 -2.223 1.938 0.000 0.000 0.000 -0.012 0.011 -0.015 0.000
C7 0.644 1.039 0.219 0.000 0.000 0.000 -0.215 -0.228 -0.132 0.000
C8 0.029 1.610 -0.842 0.000 0.000 0.000 -0.002 0.025 -0.025 0.000
N9 -0.885 0.912 -1.571 0.000 0.000 0.000 0.119 -0.191 0.244 0.000
H10 -0.866 -2.021 0.061 0.000 0.000 0.000 -0.927 -3.639 0.858 0.000
H11 0.792 -0.353 2.631 0.000 0.000 0.000 0.008 0.000 0.036 0.000
H12 2.085 -0.928 1.561 0.000 0.000 0.000 0.002 -0.012 0.028 0.000
H13 1.368 1.596 0.793 0.000 0.000 0.000 0.000 -0.034 0.019 0.000
H14 0.223 2.621 -1.165 0.000 0.000 0.000 -0.003 0.001 0.003 0.000
H15 -1.336 1.338 -2.364 0.000 0.000 0.000 -0.025 -0.048 0.003 0.000

Sum of the work: 0.303 eV. Energy above the relaxed shape: 0.292 eV

CC/C=C/C=C\c1ccc(F)cc1

atom x y z dx dy dz Fx Fy Fz work
C1 -0.016 -3.193 -1.288 -0.008 -0.022 -0.033 0.597 1.322 1.621 0.044
C2 -1.218 -3.501 -0.337 -0.050 -0.061 -0.027 5.224 4.417 1.628 0.287
C3 -1.538 -2.267 0.517 0.026 0.016 -0.037 -2.304 -2.790 0.446 0.061
C4 -0.922 -1.098 0.580 0.040 -0.012 -0.007 2.238 -0.298 -1.997 -0.054
C5 -1.318 -0.104 1.464 0.080 -0.085 -0.008 -2.451 3.567 4.286 0.267
C6 -0.884 1.206 1.615 0.025 -0.028 0.086 -1.287 -0.919 -0.592 0.029
C7 0.040 1.841 0.690 -0.078 0.015 0.032 1.595 0.710 -1.622 0.083
C8 0.070 1.594 -0.731 -0.085 -0.004 -0.010 4.838 3.554 0.573 0.216
C9 1.154 2.211 -1.584 0.017 0.038 -0.064 -2.275 -1.520 3.587 0.163
C10 2.140 2.969 -0.922 0.058 -0.019 0.001 -1.875 -1.821 -6.165 0.040
F11 3.072 3.530 -1.676 0.035 -0.014 0.012 0.935 0.324 -0.290 -0.012
C12 2.014 3.247 0.316 -0.053 -0.014 -0.117 1.365 2.800 8.399 0.547
C13 1.035 2.730 1.184 -0.041 0.048 -0.029 -1.029 -1.317 -1.157 -0.006
H14 0.253 -4.068 -1.820 0.051 -0.018 0.041 -0.075 -0.632 -1.116 0.019
H15 0.955 -2.982 -0.698 0.056 -0.063 0.009 -1.663 0.057 -0.682 0.051
H16 -0.258 -2.286 -1.923 -0.023 0.059 0.006 0.441 -1.301 0.455 0.042
H17 -1.969 -3.834 -0.860 0.074 -0.079 0.024 -4.344 -1.488 -2.727 0.135
H18 -0.946 -4.240 0.347 -0.018 0.049 0.011 0.517 -1.406 1.059 0.033
H19 -2.426 -2.517 1.208 -0.005 -0.073 0.006 1.352 0.940 -0.874 0.040
H20 -0.020 -0.870 -0.086 0.081 0.030 -0.045 -1.401 -0.471 0.968 0.086
H21 -2.165 -0.291 2.279 0.009 -0.008 0.098 1.793 -0.322 -1.979 0.088
H22 -1.394 1.892 2.344 -0.107 0.008 0.034 0.704 -1.045 -0.549 0.051
H23 -0.609 1.036 -1.225 -0.001 0.049 -0.044 -2.238 -1.746 -1.254 0.014
H24 1.168 2.007 -2.622 -0.001 -0.001 -0.036 0.095 -0.039 -0.794 -0.014
H25 2.786 3.924 0.842 -0.030 0.010 -0.015 -1.168 -1.070 -1.169 -0.021
H26 1.008 2.870 2.255 -0.041 -0.017 -0.019 0.419 0.499 -0.055 0.012

Sum of the work: 2.200 eV. Energy above the relaxed shape: 2.202 eV

CP(C)[C@@H](O)/C=C\C(=O)[C@H]1CO1

atom x y z dx dy dz Fx Fy Fz work
C1 -2.768 -0.409 1.677 -0.012 -0.013 0.011 -0.214 -0.357 0.069 -0.004
P2 -2.595 0.487 0.108 -0.022 -0.015 0.035 0.918 0.229 -0.906 0.028
C3 -2.065 -0.899 -1.033 0.023 -0.015 -0.012 -0.321 0.704 -0.044 0.009
C4 -0.925 1.428 0.355 0.015 0.038 0.009 -0.362 -1.388 0.362 0.027
O5 -1.148 2.476 1.251 0.034 0.003 0.007 -1.272 1.334 -0.245 0.020
C6 0.079 0.572 0.993 -0.008 0.034 0.008 1.512 -1.801 -0.453 0.038
C7 1.077 -0.174 0.389 0.000 -0.020 -0.006 -2.332 2.044 0.100 0.021
C8 1.367 -0.093 -1.048 -0.026 0.015 -0.006 2.395 -1.317 1.106 0.044
O9 0.674 0.336 -1.914 0.014 -0.011 -0.011 -1.709 1.035 -1.385 0.010
C10 2.735 -0.620 -1.461 -0.006 0.003 -0.006 0.197 0.469 0.808 0.002
C11 3.954 -0.199 -0.715 0.017 0.007 -0.002 -1.428 -0.736 0.017 0.015
O12 3.378 -1.516 -0.573 -0.032 0.003 -0.003 0.461 0.191 0.049 0.007
H13 -1.955 -1.117 1.844 0.018 0.019 0.018 -0.190 -0.191 -0.011 0.004
H14 -3.753 -0.902 1.667 -0.031 -0.001 0.002 0.476 -0.034 0.018 0.007
H15 -2.778 0.291 2.499 -0.026 -0.032 0.014 -0.006 0.313 0.219 0.003
H16 -1.801 -0.498 -2.041 0.018 0.006 -0.038 -0.210 -0.385 0.901 0.020
H17 -2.947 -1.538 -1.095 0.000 0.009 0.026 0.073 -0.078 -0.227 0.003
H18 -1.247 -1.482 -0.606 0.001 -0.033 0.009 0.056 0.125 -0.112 0.003
H19 -0.578 1.715 -0.619 0.031 -0.023 0.014 -0.032 0.418 -0.577 0.009
H20 -1.946 2.941 0.913 0.005 -0.009 -0.006 0.816 -0.269 0.530 -0.002
H21 -0.005 0.437 2.070 0.001 -0.038 0.006 -0.076 0.313 -0.123 0.006
H22 1.716 -0.730 1.009 -0.024 0.019 0.001 0.737 -0.732 0.506 0.016
H23 2.838 -0.854 -2.502 0.013 -0.001 0.008 -0.075 -0.064 -0.430 0.002
H24 3.829 0.418 0.156 0.010 -0.013 0.002 0.002 0.216 0.191 0.001
H25 4.887 -0.154 -1.221 0.008 -0.014 0.021 0.585 -0.041 -0.361 0.001

Sum of the work: 0.293 eV. Energy above the relaxed shape: 0.296 eV